Reaction thermochemistry, calculated (isolated molecules, 298.15 K, ±3 kJ/mol):

reaction,ΔH (kJ/mol),Gibbs energy of reaction (kJ/mol),log10 K
NC(=O)CNC(=O)NCCl + Br ⇌ NC(=O)CNC(=O)NCBr + Cl,-8.9,-6.0,1.1
NC(=O)C(Cl)NC(=O)NCBr + Cl ⇌ NC(=O)CNC(=O)NCBr + ClCl,121.0,120.6,-21.1
NC(=O)CNC(=O)NC(Cl)Br + Cl ⇌ NC(=O)CNC(=O)NCBr + ClCl,105.6,108.2,-19.0
CC(N)=O + CNC(=O)NCBr ⇌ NC(=O)CNC(=O)NCBr + C,-22.3,-3.5,0.6
NCNC(=O)NCC(N)=O + Br ⇌ NC(=O)CNC(=O)NCBr + N,-5.5,-8.6,1.5
CCNC(=O)NCBr + NC=O ⇌ NC(=O)CNC(=O)NCBr + C,-38.0,-25.2,4.4
N + O=C(O)CNC(=O)NCBr ⇌ NC(=O)CNC(=O)NCBr + O,-11.0,-8.7,1.5
NCC(N)=O + O=C(O)NCBr ⇌ NC(=O)CNC(=O)NCBr + O,-17.2,-6.8,1.2
CC(=O)NCSSC(Cl)C(C)(C)C + Cl ⇌ CC(=O)NCSSCC(C)(C)C + ClCl,118.5,116.3,-20.4
CC(=O)NCS + CC(C)(C)CS ⇌ CC(=O)NCSSCC(C)(C)C + [H][H],13.2,33.4,-5.9
CC + CC(C)(C)CSSCNC=O ⇌ CC(=O)NCSSCC(C)(C)C + C,-46.4,-42.3,7.4
CC(=O)NCSSCC(C)(C)CCl + Cl ⇌ CC(=O)NCSSCC(C)(C)C + ClCl,121.0,118.4,-20.7
CC(=O)O + CC(C)(C)CSSCN ⇌ CC(=O)NCSSCC(C)(C)C + O,-24.2,-14.6,2.6
[N-]=[N+]=CCC(Cl)Br + Cl ⇌ [N-]=[N+]=CCCBr + ClCl,111.7,108.4,-19.0
CC=[N+]=[N-] + CCBr ⇌ [N-]=[N+]=CCCBr + C,-11.4,-1.7,0.3
CBr + CCC=[N+]=[N-] ⇌ [N-]=[N+]=CCCBr + C,-18.2,-13.0,2.3
[N-]=[N+]=CCCCl + Br ⇌ [N-]=[N+]=CCCBr + Cl,-9.2,-9.0,1.6
C=CC=[N+]=[N-] + Br ⇌ [N-]=[N+]=CCCBr,-48.6,-6.9,1.2
OCCCBr + N#N ⇌ [N-]=[N+]=CCCBr + O,244.0,239.3,-41.9
[N-]=[N+]=CCCN + Br ⇌ [N-]=[N+]=CCCBr + N,-20.9,-24.3,4.3
[N-]=[N+]=CC(Cl)CBr + Cl ⇌ [N-]=[N+]=CCCBr + ClCl,123.8,119.6,-21.0